Reaction enthalpies from bond strengths (calculated, isolated molecules, 298.15 K, bond dissociation enthalpies in kcal/mol, ±0.5 kcal/mol)

O=C(CO)CC(O)F + chloromethane, CCl -> methane, C + O=C(CO)C(Cl)C(O)F; broken H-C in O=C(CO)CC(O)F 96.4, C-Cl in chloromethane, CCl 83.6; formed H-C in methane, C 104.7, C-Cl in O=C(CO)C(Cl)C(O)F 75.1; ΔH 180.0 - 179.8 = 0.2 kcal/mol

CP(C)CC(F)C=O + water, O -> O=CC(O)F + CP(C)C; broken C-C in CP(C)CC(F)C=O 76.7, O-H in water, O 118.6; formed C-O in O=CC(O)F 93.2, C-H in CP(C)C 97.4; ΔH 195.3 - 190.6 = 4.7 kcal/mol